## Computed geometry (gas phase, Å, at the energy minimum)

### C=C[C@@H]1CO[C@@H](SC)C1, C7H12OS

21
C7H12OS
C 1.018 0.497 -0.636
C 1.555 -2.760 1.616
H 1.779 0.776 0.093
H -1.707 4.012 -1.250
C -1.309 3.258 -0.587
H -1.652 -0.452 -1.219
O 0.967 -0.928 -0.765
S 0.200 -1.581 1.742
H 1.297 0.896 -1.610
H -0.323 1.320 0.847
H -1.030 1.835 -2.097
H -1.993 -0.347 0.516
C -0.143 -1.394 -0.036
H -0.402 -2.370 -0.442
C -0.936 2.062 -1.039
H 1.201 -3.715 1.233
C -0.379 0.972 -0.183
C -1.205 -0.324 -0.232
H 1.953 -2.902 2.618
H -1.224 3.509 0.462
H 2.332 -2.363 0.969

Rotational constants (GHz): 3.360, 0.748, 0.702

### C1CC[C@@H]2OCC[C@@H]3CCSC[C@@]32CC1, C13H22OS

37
C13H22OS
C -0.868 -0.529 1.214
O 0.396 0.769 -2.122
H -0.438 1.628 -0.482
C -1.877 0.405 -1.467
H -1.538 -1.369 1.009
H 1.426 2.365 -1.335
H 2.204 1.482 -2.661
H -2.132 -0.657 -1.435
C -3.038 0.777 0.792
H 2.706 -0.391 -1.225
H 1.710 -0.879 2.366
H -3.526 -0.202 0.822
S 0.967 -3.010 0.412
H -0.296 -0.838 2.086
H -1.918 0.710 -2.512
C -2.891 1.213 -0.662
C 2.500 -2.162 0.851
H 2.984 -2.794 1.594
H -2.593 2.265 -0.695
H 3.208 -0.308 1.658
C -0.452 0.651 -0.987
C 2.246 -0.773 1.423
C -1.740 0.675 1.596
H -1.178 1.611 1.540
H -3.714 1.473 1.294
C 1.483 0.163 0.477
C 0.275 -1.735 -0.670
H -0.692 -2.128 -0.982
H 0.892 -1.646 -1.562
H -3.867 1.152 -1.145
H 1.287 1.093 1.026
H -2.013 0.557 2.646
C 2.361 0.517 -0.730
C 1.624 1.366 -1.747
H 3.152 -2.125 -0.021
H 3.252 1.050 -0.387
C 0.102 -0.376 0.021

Rotational constants (GHz): 0.794, 0.470, 0.383

### COP(=O)(OC)OCC(=O)CS, C5H11O5PS

23
C5H11O5PS
H 1.346 -3.499 0.942
H 2.270 -2.430 -0.143
C -0.778 2.917 -1.447
O 0.218 -2.486 -0.470
H -1.525 -0.157 2.481
H -2.254 1.052 -1.567
H 0.375 0.535 -1.939
H 0.155 0.409 2.590
H -1.268 3.719 -0.904
H -0.409 -0.922 3.642
H -0.042 3.333 -2.136
C 0.788 0.915 -1.006
O 0.990 -0.126 -0.061
C -0.111 2.008 -0.446
C -0.497 -0.455 2.668
S -1.966 1.995 -2.478
C 1.437 -3.127 -0.075
O -0.101 -1.457 1.711
H 1.586 -3.951 -0.764
O -0.273 2.143 0.742
H 1.768 1.352 -1.205
P -0.219 -1.135 0.184
O -1.491 -0.635 -0.319

Rotational constants (GHz): 1.233, 0.465, 0.416

### [SiH3]c1ccnc(-c2cccs2)n1, C8H8N2SSi

20
C8H8N2SSi
H -2.406 -1.193 1.754
H 2.180 1.556 -3.101
N -0.941 0.960 1.094
Si 2.592 1.910 -1.733
S -0.058 -2.513 -0.633
C -0.794 -1.300 0.337
C -1.826 -1.808 1.085
C -2.020 -3.194 0.868
C 1.155 1.610 -0.558
H -0.995 2.924 1.683
H 2.958 3.338 -1.670
H 3.737 1.079 -1.322
H -2.778 -3.785 1.357
C -1.129 -3.703 -0.039
N 0.710 0.341 -0.517
C -0.314 0.076 0.302
C 0.564 2.595 0.227
H 0.909 3.618 0.206
C -0.492 2.209 1.045
H -1.052 -4.720 -0.386

Rotational constants (GHz): 1.533, 0.444, 0.346